# Isomers, calculated (isolated molecules, 298.15 K)

## C10H14BNO3 (±1 kJ/mol)

| isomer | enthalpy above the lowest of these (kJ/mol) |
| --- | --- |
| C/N=C(\Cc1ccc(OC)cc1)B(O)O | 0 |
| C/N=C(/Cc1ccc(OC)cc1)B(O)O | 13 |

## C9H15NO2 (±0.9 kJ/mol)

| isomer | enthalpy above the lowest of these (kJ/mol) |
| --- | --- |
| CC(=O)N[C@@H]1CO[C@H](C2CC2)C1 | 2 |
| CC(=O)N[C@@H]1CO[C@@H](C2CC2)C1 | 0 |

## C12H16O (±1 kJ/mol)

| isomer | enthalpy above the lowest of these (kJ/mol) |
| --- | --- |
| C#CC[C@@H]1CC[C@H](C2CCC2)C1=O | 0 |
| C#CC[C@@H]1CC[C@@H](C2CCC2)C1=O | 0 |

## C14H15NO3 (±1.2 kJ/mol)

| isomer | enthalpy above the lowest of these (kJ/mol) |
| --- | --- |
| CC(=O)C/C=C(\c1ccc([N+](=O)[O-])cc1)C1CC1 | 0 |
| CC(=O)C/C=C(/c1ccc([N+](=O)[O-])cc1)C1CC1 | 0 |

## C6H11N3O2SSi (±2 kJ/mol)

| isomer | enthalpy above the lowest of these (kJ/mol) |
| --- | --- |
| C[Si](C)(C)n1nnc(S)c1OC=O | 93 |
| CC(=O)C[Si](C)(C)Oc1nnsn1 | 0 |

## C12H16N6O3S (±1.3 kJ/mol)

| isomer | enthalpy above the lowest of these (kJ/mol) |
| --- | --- |
| CC(=O)[C@@H](Cc1nc[nH]c1C(N)=O)C[C@@H](O)Cc1nnns1 | 0 |
| CC(=O)[C@@H](Cc1nc[nH]c1C(N)=O)C[C@H](O)Cc1nnns1 | 2 |

## C16H24FN3O4 (±1.4 kJ/mol)

| isomer | enthalpy above the lowest of these (kJ/mol) |
| --- | --- |
| C#C[C@@H]1[C@@](OC)(C(N)=O)[C@H](N)[C@@]2(F)O[C@H](C(C)(C)C)C[C@]12C(N)=O | 0 |
| C#C[C@@H]1[C@@](OC)(C(N)=O)[C@@H](N)[C@]2(F)O[C@H](C(C)(C)C)C[C@@]12C(N)=O | 5 |
| C#C[C@@H]1[C@@](OC)(C(N)=O)[C@H](N)[C@@]2(F)O[C@@H](C(C)(C)C)C[C@]12C(N)=O | 17 |
| C#C[C@@H]1[C@@](OC)(C(N)=O)[C@@H](N)[C@@]2(F)O[C@H](C(C)(C)C)C[C@]12C(N)=O | 14 |

## C12H12F2O2 (±1.1 kJ/mol)

| isomer | enthalpy above the lowest of these (kJ/mol) |
| --- | --- |
| COc1ccc(/C=C\[C@@H](C=O)C(F)F)cc1 | 6 |
| COc1ccc(/C=C/[C@@H](C=O)C(F)F)cc1 | 0 |